# Reaction enthalpies from bond strengths, calculated (isolated molecules, 298.15 K, bond dissociation enthalpies in kJ/mol, ±2 kJ/mol)

Fc1ccc(C2=CC2OC(F)(F)F)cc1 + Cl (hydrogen chloride) -> Fc1ccc(C2=CC2OC(F)(F)F)cc1Cl + [H][H] (hydrogen): ΔH 75.6 kJ/mol
  broken: C-H in Fc1ccc(C2=CC2OC(F)(F)F)cc1 483.3, Cl-H in Cl (hydrogen chloride) 431.1
  formed: C-Cl in Fc1ccc(C2=CC2OC(F)(F)F)cc1Cl 403.4, H-H in [H][H] (hydrogen) 435.4

N#CC1C=C1 + C (methane) -> CC1C=C1 + C#N (hydrogen cyanide): ΔH 42.6 kJ/mol
  broken: C-C in N#CC1C=C1 510.4, C-H in C (methane) 438.0
  formed: C-C in CC1C=C1 377.5, C-H in C#N (hydrogen cyanide) 528.3